## Enthalpies of homolysis of Nc1cccs1, calculated (gas phase, 298.15 K, from a machine-learned potential, ±0.4 kcal/mol)

bond,radicals formed,enthalpy of homolysis (kcal/mol)
C-N,[NH2] + [c]1cccs1,104.7
N-H,[NH]c1cccs1 + [H],80.9
C-H,Nc1[c]ccs1 + [H],116.0
C-H,Nc1c[c]cs1 + [H],114.9
C-H,Nc1cc[c]s1 + [H],117.7